Conformers (computed, isolated molecules, atoms numbered as in the SMILES, hydrogens last, from a machine-learned potential, ±0.1 kcal/mol)

C=C[C@H]1C[C@H](/C=N\OC(C)=O)CC[C@@H]1CO

conformer	shape	relative energy (kcal/mol)
1	C1-C2-C3-C4 118°; C4-C5-C6-N7 76°; C6-N7-O8-C9 -174°; N7-O8-C9-C10 -176°; C13-C14-C15-O16 -62°; C2 on C3 equatorial; C6 on C5 axial; C15 on C14 equatorial	0.00
2	C1-C2-C3-C4 9°; C4-C5-C6-N7 79°; C6-N7-O8-C9 -179°; N7-O8-C9-C10 -1°; C13-C14-C15-O16 57°; C2 on C3 axial; C6 on C5 equatorial; C15 on C14 axial	0.03
3	C1-C2-C3-C4 9°; C4-C5-C6-N7 78°; C6-N7-O8-C9 -179°; N7-O8-C9-C10 0°; C13-C14-C15-O16 62°; C2 on C3 axial; C6 on C5 equatorial; C15 on C14 axial	0.63
4	C1-C2-C3-C4 113°; C4-C5-C6-N7 160°; C6-N7-O8-C9 -176°; N7-O8-C9-C10 -178°; C13-C14-C15-O16 59°; C2 on C3 equatorial; C6 on C5 axial; C15 on C14 equatorial	0.78
5	C1-C2-C3-C4 -101°; C4-C5-C6-N7 159°; C6-N7-O8-C9 -178°; N7-O8-C9-C10 0°; C13-C14-C15-O16 -64°; C2 on C3 equatorial; C6 on C5 axial; C15 on C14 equatorial	0.90

C=C[C@H]1C[C@H](C=O)CO[C@@H]1C(C)(C)O

conformer	shape	relative energy (kcal/mol)
1	C1-C2-C3-C4 -11°; C4-C5-C6-O7 11°; O9-C10-C11-C12 52°; C10-C11-O14-H32 -65°; C2 on C3 equatorial; C6 on C5 axial; C11 on C10 equatorial	0.00
2	C1-C2-C3-C4 -59°; C4-C5-C6-O7 -142°; O9-C10-C11-C12 -173°; C10-C11-O14-H32 50°; C2 on C3 equatorial; C6 on C5 axial; C11 on C10 equatorial; hydrogen bond O14-H···O9 2.14 Å	0.99
3	C1-C2-C3-C4 117°; C4-C5-C6-O7 108°; O9-C10-C11-C12 -64°; C10-C11-O14-H32 -48°; hydrogen bond O14-H···O9 2.16 Å	2.01
4	C1-C2-C3-C4 117°; C4-C5-C6-O7 6°; O9-C10-C11-C12 -65°; C10-C11-O14-H32 -49°; hydrogen bond O14-H···O9 2.17 Å	2.01
5	C1-C2-C3-C4 116°; C4-C5-C6-O7 109°; O9-C10-C11-C12 55°; C10-C11-O14-H32 60°	2.17

C=C[C@H]1C[C@@H](C=O)CO[C@@H]1C(C)(C)O

conformer	shape	relative energy (kcal/mol)
1	C1-C2-C3-C4 112°; C4-C5-C6-O7 122°; O9-C10-C11-C12 56°; C10-C11-O14-H32 70°; C2 on C3 equatorial; C6 on C5 equatorial; C11 on C10 equatorial	0.00
2	C1-C2-C3-C4 105°; C4-C5-C6-O7 -125°; O9-C10-C11-C12 165°; C10-C11-O14-H32 -46°; C2 on C3 equatorial; C6 on C5 equatorial; C11 on C10 equatorial; hydrogen bond O14-H···O9 2.06 Å	0.66
3	C1-C2-C3-C4 -21°; C4-C5-C6-O7 4°; O9-C10-C11-C12 -71°; C10-C11-O14-H32 -44°; C2 on C3 equatorial; C6 on C5 equatorial; C11 on C10 equatorial; hydrogen bond O14-H···O9 2.02 Å	1.86
4	C1-C2-C3-C4 -20°; C4-C5-C6-O7 -124°; O9-C10-C11-C12 162°; C10-C11-O14-H32 -44°; C2 on C3 equatorial; C6 on C5 equatorial; C11 on C10 equatorial; hydrogen bond O14-H···O9 2.02 Å	2.41
5	C1-C2-C3-C4 -12°; C4-C5-C6-O7 5°; O9-C10-C11-C12 53°; C10-C11-O14-H32 -64°; C2 on C3 equatorial; C6 on C5 equatorial; C11 on C10 equatorial	2.77

C=C[C@H]1C[C@H](CC)[C@@H](C(=O)Oc2ncc(COC(C)=O)nn2)C1

conformer	shape	relative energy (kcal/mol)
1	C1-C2-C3-C4 121°; C4-C5-C6-C7 68°; C5-C8-C9-O10 15°; C8-C9-O11-C12 -174°; C9-O11-C12-N13 76°	0.00
2	C1-C2-C3-C4 8°; C4-C5-C6-C7 62°; C5-C8-C9-O10 128°; C8-C9-O11-C12 177°; C9-O11-C12-N13 99°	0.66
3	C1-C2-C3-C4 -121°; C4-C5-C6-C7 69°; C5-C8-C9-O10 -102°; C8-C9-O11-C12 -174°; C9-O11-C12-N13 80°	1.02
4	C1-C2-C3-C4 121°; C4-C5-C6-C7 69°; C5-C8-C9-O10 13°; C8-C9-O11-C12 -176°; C9-O11-C12-N13 -92°	1.12
5	C1-C2-C3-C4 3°; C4-C5-C6-C7 66°; C5-C8-C9-O10 15°; C8-C9-O11-C12 -174°; C9-O11-C12-N13 79°	1.41

C=C[C@H]1C[C@@H](CC)[C@@H](C(=O)Oc2ncc(COC(C)=O)nn2)C1

conformer	shape	relative energy (kcal/mol)
1	C1-C2-C3-C4 119°; C4-C5-C6-C7 -65°; C5-C8-C9-O10 81°; C8-C9-O11-C12 174°; C9-O11-C12-N13 -83°	0.00
2	C1-C2-C3-C4 120°; C4-C5-C6-C7 178°; C5-C8-C9-O10 38°; C8-C9-O11-C12 -171°; C9-O11-C12-N13 74°	1.08
3	C1-C2-C3-C4 119°; C4-C5-C6-C7 -64°; C5-C8-C9-O10 84°; C8-C9-O11-C12 172°; C9-O11-C12-N13 -74°	1.09
4	C1-C2-C3-C4 3°; C4-C5-C6-C7 -172°; C5-C8-C9-O10 -112°; C8-C9-O11-C12 -177°; C9-O11-C12-N13 -91°	1.23
5	C1-C2-C3-C4 121°; C4-C5-C6-C7 -64°; C5-C8-C9-O10 99°; C8-C9-O11-C12 174°; C9-O11-C12-N13 97°	1.35

C=C[C@H]1C[C@H](CC)C[C@H](NC(=O)c2c[nH]nn2)C1

conformer	shape	relative energy (kcal/mol)
1	C1-C2-C3-C4 -133°; C4-C5-C6-C7 -63°; C8-C9-N10-C11 157°; C9-N10-C11-O12 -3°; N10-C11-C13-C14 178°; C2 on C3 axial; C6 on C5 equatorial; N10 on C9 equatorial	0.00
2	C1-C2-C3-C4 117°; C4-C5-C6-C7 64°; C8-C9-N10-C11 83°; C9-N10-C11-O12 3°; N10-C11-C13-C14 -179°; C2 on C3 axial; C6 on C5 equatorial; N10 on C9 equatorial	0.26
3	C1-C2-C3-C4 12°; C4-C5-C6-C7 174°; C8-C9-N10-C11 82°; C9-N10-C11-O12 4°; N10-C11-C13-C14 -178°; C2 on C3 axial; C6 on C5 equatorial; N10 on C9 equatorial	0.34
4	C1-C2-C3-C4 -123°; C4-C5-C6-C7 179°; C8-C9-N10-C11 72°; C9-N10-C11-O12 3°; N10-C11-C13-C14 -179°; C2 on C3 equatorial; C6 on C5 axial; N10 on C9 axial	1.44
5	C1-C2-C3-C4 120°; C4-C5-C6-C7 64°; C8-C9-N10-C11 -62°; C9-N10-C11-O12 -1°; N10-C11-C13-C14 -180°; C2 on C3 axial; C6 on C5 equatorial; N10 on C9 equatorial	1.84